Bond lengths and angles, computed (isolated molecules, atoms numbered as in the SMILES, hydrogens last)

C/C(=C\n1ccnc1)c1cc(N)nc(C=O)c1OC(F)(F)F:

bond	length (Å)
C1-C2	1.504
C2=C3	1.340
C3-N4	1.402
N4:C5	1.384
C5:C6	1.364
C6:N7	1.379
N7:C8	1.306
C2-C9	1.481
C9:C10	1.386
C10:C11	1.403
C11-N12	1.374
C11:N13	1.329
N13:C14	1.340
C14-C15	1.497
C15=O16	1.205
C14:C17	1.388
C17-O18	1.389
O18-C19	1.352
C19-F20	1.327
C19-F21	1.316
C19-F22	1.340
C8:N4	1.371
C17:C9	1.403

angle	value (degrees)
C1-C2-C3	124.8
C1-C2-C9	118.3
C3-C2-C9	116.9
C2-C3-N4	126.7
C3-N4-C5	130.1
C3-N4-C8	123.8
C5-N4-C8	106.0
N4-C5-C6	105.7
C5-C6-N7	110.8
C6-N7-C8	104.9
N7-C8-N4	112.6
C2-C9-C10	121.0
C2-C9-C17	122.2
C10-C9-C17	116.8

C=C[C@H](OC/C=C\C(F)F)C(N)=O:

bond	length (Å)
C1=C2	1.330
C2-C3	1.503
C3-O4	1.412
O4-C5	1.410
C5-C6	1.490
C6=C7	1.333
C7-C8	1.495
C8-F9	1.359
C8-F10	1.373
C3-C11	1.530
C11-N12	1.346
C11=O13	1.216

angle	value (degrees)
C1-C2-C3	123.9
C2-C3-O4	112.9
C2-C3-C11	109.4
O4-C3-C11	110.1
C3-O4-C5	113.2
O4-C5-C6	111.0
C5-C6-C7	129.1
C6-C7-C8	127.2
C7-C8-F9	108.5
C7-C8-F10	110.6
F9-C8-F10	106.2
C3-C11-N12	115.6
C3-C11-O13	119.7
N12-C11-O13	124.8